# Bracelet cut from silicon, H104Si74, heated, 1.5 ps at each temperature, calculated

| temperature (K) | bonds left from before heating | pieces | outcome |
| --- | --- | --- | --- |
| 300 | 100% | 1 | holds its shape |
| 700 | 100% | 1 | holds its shape |
| 1100 | 100% | 1 | holds its shape |
| 1600 | 100% | 1 | holds its shape |
| 2200 | 98% | 1 | holds its shape |


# Stick-man cut from copper, Cu52

Root-mean-square spreads of the atoms along three axes (Å): as cut 5.2 × 2.7 × 1.2, relaxed 3.0 × 2.1 × 2.0

Energy released: 21.0 eV, error not measured


# Wagon cut from silver, Ag52

Root-mean-square spreads of the atoms along three axes (Å): as cut 5.4 × 4.1 × 2.1, relaxed 3.0 × 2.7 × 2.3

Energy released: 28.8 eV, error not measured